Calculated geometry (gas phase, Å, at the energy minimum)

16
C6H8O2
H -2.166 -1.169 0.720
C -3.193 1.399 0.338
H 0.986 -1.968 -0.334
H -0.571 0.861 2.081
C 2.565 -0.234 -1.333
C 0.794 -0.947 -0.024
H 2.950 -1.254 -1.395
H 0.039 1.488 0.554
O 1.822 -0.051 -0.141
O -1.293 -1.568 0.802
H -4.194 1.635 0.074
C -0.678 0.798 0.995
C -0.363 -0.596 0.535
H 3.396 0.463 -1.297
C -2.047 1.171 0.635
H 1.952 -0.029 -2.212

Structure: C#CC/C(O)=C\OC

16
C6H5F3O2
C 0.378 -1.541 1.740
H 0.937 0.374 1.060
C 0.097 -0.743 -0.552
C -0.099 -2.322 2.524
C -0.403 2.544 -0.910
O -0.345 -1.972 -0.925
H -0.508 -2.988 3.243
F -1.180 2.380 0.161
H -0.713 0.221 -2.268
O 0.456 1.520 -1.079
H 1.945 -0.949 0.490
C -0.146 0.290 -1.354
F -1.210 2.709 -1.959
F 0.306 3.645 -0.747
C 0.916 -0.654 0.709
H -0.429 -2.514 -0.133

Structure: C#CC/C(O)=C\OC(F)(F)F

18
C6H8O3S
H 0.474 2.778 -1.231
O -0.948 1.876 0.703
H -0.333 -2.869 0.701
H -0.983 2.018 -1.824
H 2.026 -0.100 -3.902
S 0.161 -0.825 1.748
H 1.006 -0.567 -0.494
H -1.807 -1.897 1.025
C -0.182 1.132 -0.093
H -1.012 1.422 1.569
O 1.418 -1.305 2.230
H -0.974 -2.747 2.363
O -0.621 0.071 2.579
C 0.797 1.056 -2.390
C 0.369 -0.060 0.214
C 1.449 0.437 -3.191
C -0.850 -2.231 1.413
C 0.010 1.809 -1.422

Structure: C#CC/C(O)=C/S(C)(=O)=O

17
C6H8O2S
C 2.346 -0.949 -0.678
H -2.407 -0.570 0.977
H 4.018 -1.578 0.716
O -2.011 1.985 -0.055
S -1.186 1.463 1.088
H -1.474 1.065 -1.350
H 1.666 0.102 -2.365
C 0.137 0.188 -0.917
O -0.830 0.464 -1.798
H -3.025 0.540 2.242
H 0.853 -1.418 -2.077
H -1.531 -0.396 2.531
C 0.119 0.522 0.386
H 0.957 0.297 1.028
C 1.273 -0.543 -1.577
C 3.232 -1.282 0.067
C -2.139 0.109 1.783

Structure: C#CC/C(O)=C/[S@](C)=O